# Conformers (computed, isolated molecules, atoms numbered as in the SMILES, hydrogens last, from a machine-learned potential, ±0.004 eV)

## COC(=O)c1nccc2nccc(NC(C)=O)c12

conformer: shape, ΔE (eV)
- 1: C1-O2-C3-O4 -3°; O2-C3-C5-N6 -53°; C12-C13-N14-C15 17°; C13-N14-C15-C16 -175°; hydrogen bond N14-H···O4 1.79 Å, 0.000
- 2: C1-O2-C3-O4 -2°; O2-C3-C5-N6 -54°; C12-C13-N14-C15 18°; C13-N14-C15-C16 180°; hydrogen bond N14-H···O4 1.80 Å, 0.004
- 3: C1-O2-C3-O4 3°; O2-C3-C5-N6 55°; C12-C13-N14-C15 -19°; C13-N14-C15-C16 180°; hydrogen bond N14-H···O4 1.80 Å, 0.006
- 4: C1-O2-C3-O4 5°; O2-C3-C5-N6 99°; C12-C13-N14-C15 26°; C13-N14-C15-C16 178°, 0.131

## OC[C@H](CC(F)F)c1ccc(C(F)(F)F)cc1

- 1: H18-O1-C2-C3 74°; O1-C2-C3-C4 62°; C2-C3-C4-C5 176°; C3-C4-C5-F6 -60°; C2-C3-C8-C9 -99°, 0.000
- 2: H18-O1-C2-C3 177°; O1-C2-C3-C4 56°; C2-C3-C4-C5 172°; C3-C4-C5-F6 -177°; C2-C3-C8-C9 -116°, 0.008
- 3: H18-O1-C2-C3 -177°; O1-C2-C3-C4 -61°; C2-C3-C4-C5 176°; C3-C4-C5-F6 -178°; C2-C3-C8-C9 -117°, 0.016
- 4: H18-O1-C2-C3 -71°; O1-C2-C3-C4 -59°; C2-C3-C4-C5 174°; C3-C4-C5-F6 -178°; C2-C3-C8-C9 -118°, 0.018
- 5: H18-O1-C2-C3 -176°; O1-C2-C3-C4 -174°; C2-C3-C4-C5 175°; C3-C4-C5-F6 -179°; C2-C3-C8-C9 66°, 0.040

## CC(=O)[C@H](O)[C@H](O)Cc1ccc(N)cc1

- 1: C1-C2-C4-O5 -177°; C2-C4-O5-H20 1°; C2-C4-C6-O7 -176°; C4-C6-O7-H22 -52°; C4-C6-C8-C9 -76°; hydrogen bond O5-H···O3 1.96 Å, 0.000
- 2: C1-C2-C4-O5 -171°; C2-C4-O5-H20 -5°; C2-C4-C6-O7 -65°; C4-C6-O7-H22 -167°; C4-C6-C8-C9 179°; hydrogen bond O5-H···O3 1.93 Å, 0.038
- 3: C1-C2-C4-O5 0°; C2-C4-O5-H20 -169°; C2-C4-C6-O7 179°; C4-C6-O7-H22 -169°; C4-C6-C8-C9 175°; hydrogen bond O5-H···O7 2.19 Å, 0.083
- 4: C1-C2-C4-O5 -77°; C2-C4-O5-H20 -86°; C2-C4-C6-O7 67°; C4-C6-O7-H22 -66°; C4-C6-C8-C9 -49°; hydrogen bond O5-H···O7 2.19 Å; hydrogen bond O7-H···O3 2.11 Å, 0.086
- 5: C1-C2-C4-O5 -172°; C2-C4-O5-H20 -20°; C2-C4-C6-O7 175°; C4-C6-O7-H22 -48°; C4-C6-C8-C9 64°; hydrogen bond O5-H···O3 2.10 Å; hydrogen bond O7-H···O5 2.20 Å, 0.105

## CC(=O)[C@H](O)[C@@H](O)Cc1ccc(N)cc1

- 1: C1-C2-C4-O5 174°; C2-C4-O5-H20 9°; C2-C4-C6-O7 56°; C4-C6-O7-H22 55°; C4-C6-C8-C9 64°; hydrogen bond O5-H···O3 1.96 Å, 0.000
- 2: C1-C2-C4-O5 175°; C2-C4-O5-H20 7°; C2-C4-C6-O7 56°; C4-C6-O7-H22 54°; C4-C6-C8-C9 63°; hydrogen bond O5-H···O3 1.96 Å, 0.005
- 3: C1-C2-C4-O5 -175°; C2-C4-O5-H20 -2°; C2-C4-C6-O7 -72°; C4-C6-O7-H22 178°; C4-C6-C8-C9 176°; hydrogen bond O5-H···O3 1.95 Å, 0.092
- 4: C1-C2-C4-O5 173°; C2-C4-O5-H20 10°; C2-C4-C6-O7 56°; C4-C6-O7-H22 53°; C4-C6-C8-C9 174°; hydrogen bond O5-H···O3 1.96 Å, 0.095
- 5: C1-C2-C4-O5 -64°; C2-C4-O5-H20 -84°; C2-C4-C6-O7 66°; C4-C6-O7-H22 -69°; C4-C6-C8-C9 61°; hydrogen bond O5-H···O7 2.23 Å; hydrogen bond O7-H···O3 2.12 Å, 0.122